Enthalpies of isomers, computed (gas phase, 298.15 K)

C12H16N2 (±1 kJ/mol)

isomer	relative enthalpy (kJ/mol)
CN(C)/C=C\C=C\c1ccc(N)cc1	18.3
CN(C)/C=C\C=C/c1ccc(N)cc1	25.1
CN(C)/C=C/C=C\c1ccc(N)cc1	7.6
CN(C)/C=C/C=C/c1ccc(N)cc1	0.0

C14H19O3P (±3 kJ/mol)

isomer	relative enthalpy (kJ/mol)
C=C[C@H](OC(=O)CP(C)C)c1ccc(OC)cc1	0.0
C=C[C@H](OC(=O)Cc1ccc(OC)cc1)P(C)C	7.1

C12H14S2 (±3 kJ/mol)

isomer	relative enthalpy (kJ/mol)
C=C[C@H](Cc1ccccc1)S/C=C\S	111.4
C=C[C@H](S/C=C/c1cccs1)C(=C)C	178.8
C=CC/C=C\S[C@H](C=C)c1cccs1	206.3
CC(C)(C)c1ccc(-c2cccs2)s1	0.0

C6H7NO3 (±0.8 kJ/mol)

isomer	relative enthalpy (kJ/mol)
COC(=O)CO/C=C\C#N	0.0
COC(=O)CO/C=C/C#N	1.3

C9H14O3 (±0.9 kJ/mol)

isomer	relative enthalpy (kJ/mol)
CCC/C=C/C(=O)CC(=O)OC	0.0
CCC/C=C\C(=O)CC(=O)OC	9.9

C5H10N2O2 (±1.7 kJ/mol)

isomer	relative enthalpy (kJ/mol)
COC(=O)C/C=N/CN	40.8
NC(=O)C/N=C/CCO	0.0